## Calculated enthalpies of isomers (gas phase, 298.15 K)

### C9H13OP (±0.02 eV)

isomer: relative enthalpy (eV)
- C=C/C=C(\C=C)C(=O)P(C)C: 0.000
- C#C[C@H](/C=C/P(C)C)OC=C: 1.756

### C14H18 (±0.01 eV)

- Cc1ccc([C@H]2C[C@@H]2C2CCC2)cc1: 0.000
- Cc1ccc([C@H]2C[C@H]2C2CCC2)cc1: 0.027

### C8H14O2S (±0.02 eV)

- C=C[C@H](CO)S/C=C/CCO: 0.000
- C=C[C@H](S)OC/C=C\CCO: 0.235
- C=C[C@H](CO)OC/C=C\SC: 0.297

### C12H12BNO3 (±0.03 eV)

- CC(=O)Nc1cc(B(O)O)c2ccccc2c1: 0.000
- COc1ccc(-c2ncccc2B(O)O)cc1: 1.212

### C7H7F2NOS (±0.01 eV)

- O/N=C(\CC(F)F)c1cccs1: 0.000
- O/N=C(/CC(F)F)c1cccs1: 0.105

### C7H9ClO (±0.008 eV)

- C#CCC[C@H](Cl)[C@H]1CO1: 0.000
- C#CCC[C@H](Cl)[C@@H]1CO1: 0.037

### C6H13N3O4 (±0.02 eV)

- NN[C@H]1N[C@@](O)(C(=O)O)CCCO1: 0.000
- NNCO[C@H]1[C@H](O)NC[C@@H]1C(=O)O: 0.318
- CCO[C@@]1([N+](=O)[O-])CN[C@@H](O)NC1: 2.362

### C4H9NO3S2 (±0.009 eV)

- C[S@@](=O)/C(C[S@](C)=O)=N/O: 0.000
- C[S@@](=O)/C(C[S@](C)=O)=N\O: 0.045
- C[S@](=O)C/C(=N\O)[S@](C)=O: 0.046
- C[S@](=O)C/C(=N/O)[S@](C)=O: 0.054